Electron affinities of radicals (calculated, isolated molecules, 298.15 K, ±0.6 kcal/mol)

radical: anion; electron affinity (kcal/mol)
COC(=O)[C]1C=CC(CF)C=C1: COC(=O)[C-]1C=CC(CF)C=C1; 42.4
[O]Cc1ccnc(-c2ccccc2)n1: [O-]Cc1ccnc(-c2ccccc2)n1; 57.9